## Calculated reaction enthalpies from bond strengths (gas phase, 298.15 K, bond dissociation enthalpies in kcal/mol, machine-learned potential, ±0.5 kcal/mol)

COC(=O)C(C)N + hydrogen bromide (Br) → COC(=O)C(C)Br + ammonia (N): ΔH -1.6 kcal/mol
  broken: C-N in COC(=O)C(C)N 79.8, Br-H in hydrogen bromide (Br) 87.2
  formed: C-Br in COC(=O)C(C)Br 61.4, N-H in ammonia (N) 107.2

CCc1ccccc1Cl + chloromethane (CCl) → CCc1cccc(C)c1Cl + hydrogen chloride (Cl): ΔH -10.6 kcal/mol
  broken: C-H in CCc1ccccc1Cl 114.1, C-Cl in chloromethane (CCl) 83.6
  formed: C-C in CCc1cccc(C)c1Cl 105.3, H-Cl in hydrogen chloride (Cl) 103.0

CCC1CCC(=O)C(C(C)=O)C1 + hydrogen ([H][H]) → ethane (CC) + CC(=O)C1CCCCC1=O: ΔH -8.2 kcal/mol
  broken: C-C in CCC1CCC(=O)C(C(C)=O)C1 88.1, H-H in hydrogen ([H][H]) 104.1
  formed: C-H in ethane (CC) 101.0, C-H in CC(=O)C1CCCCC1=O 99.4

COC(=O)C1CC(O)CCC1=O + hydrogen bromide (Br) → bromomethane (CBr) + O=C(O)C1CC(O)CCC1=O: ΔH -4.7 kcal/mol
  broken: C-O in COC(=O)C1CC(O)CCC1=O 89.7, Br-H in hydrogen bromide (Br) 87.2
  formed: C-Br in bromomethane (CBr) 70.2, O-H in O=C(O)C1CC(O)CCC1=O 111.4